**Computed conformers of CC(=O)Nc1cc(F)oc1-c1ccccc1 (gas phase, atoms numbered as in the SMILES, hydrogens last, ±0.4 kJ/mol)**

conformer,shape,ΔE (kJ/mol)
1,C1-C2-N4-C5 -174°; C2-N4-C5-C6 10°; O9-C10-C11-C12 28°,0.00
2,C1-C2-N4-C5 -3°; C2-N4-C5-C6 110°; O9-C10-C11-C12 -15°,5.05
3,C1-C2-N4-C5 -3°; C2-N4-C5-C6 -105°; O9-C10-C11-C12 -169°,5.11
4,C1-C2-N4-C5 -173°; C2-N4-C5-C6 118°; O9-C10-C11-C12 -16°,11.63